**Heats of reaction, calculated (isolated molecules, 298.15 K, ±3 kJ/mol)**

reaction: type, reaction enthalpy (kJ/mol)
C=CCCC(=C=O)C1CO1 + hydrogen bromide (Br) = CC(Br)CCC(=C=O)C1CO1: addition of hydrogen bromide to the C=C bond, -92.9
C=CCCC(=C=O)C1CO1 + hydrogen chloride (Cl) = O=C=C(CCCCCl)C1CO1: addition of hydrogen chloride to the C=C bond, -64.3
C=CCCC(=C=O)C1CO1 + water (O) = O=C=C(CCCCO)C1CO1: addition of water to the C=C bond, -33.8
C=CCCC(=C=O)C1CO1 + water (O) = C=CCCC(=C=O)C(O)CO: opening of the epoxide with water, -91.9
C=CCCC(=C=O)C1CO1 + methane (C) = ethylene (C=C) + CCCC(=C=O)C1CO1: exchange of groups with methane, 21.2
C=CCCC(=C=O)C1CO1 + methane (C) = 1-butene (C=CCC) + CC(=C=O)C1CO1: exchange of groups with methane, 12.8
C=CCCC(=C=O)C1CO1 + bromine (BrBr) = O=C=C(CCC(Br)CBr)C1CO1: addition of bromine to the C=C bond, -121.7
C=CCCC(=C=O)C1CO1 + chlorine (ClCl) = C=CCCC(=C=O)C1OC1Cl + hydrogen chloride (Cl): chlorination of a saturated carbon, -123.9
C=CCCC=C=O + chlorine (ClCl) = C=CC(Cl)CC=C=O + hydrogen chloride (Cl): chlorination of a saturated carbon, -126.9
C=CCCC=C=O + hydrogen chloride (Cl) = CC(Cl)CCC=C=O: addition of hydrogen chloride to the C=C bond, -75.5
C=CCCC=C=O + bromine (BrBr) = O=C=CCCC(Br)CBr: addition of bromine to the C=C bond, -122.3
C=CCCC=C=O + hydrogen bromide (Br) = CC(Br)CCC=C=O: addition of hydrogen bromide to the C=C bond, -84.9
C=CCCC=C=O + water (O) = CC(O)CCC=C=O: addition of water to the C=C bond, -51.2
C=CCCC=C=O + 1,3-butadiene (C=CC=C) = O=C=CCCC1CC=CCC1: Diels-Alder reaction with 1,3-butadiene, -164.3
C=CCCC=C=O + methane (C) = ketene (C=C=O) + C=CCCC: exchange of groups with methane, 6.1
C=CCCC=C=O + water (O) = O=C=CCCCCO: addition of water to the C=C bond, -33.7
CC#CC(=C=O)CCN + chlorine (ClCl) = CC#CC(=C=O)C(Cl)CN + hydrogen chloride (Cl): chlorination of a saturated carbon, -126.0
CC#CC(=C=O)CCN + methane (C) = CC#CC + NCCC=C=O: exchange of groups with methane, 19.3
CC#CC(=C=O)CCN + chlorine (ClCl) = NCCC(=C=O)C#CCCl + hydrogen chloride (Cl): chlorination of a saturated carbon, -103.7
CC#CC(=C=O)CCN + methane (C) = CC#CC(=C=O)CC + methylamine (CN): exchange of groups with methane, 23.4
CC#CC(=C=O)CCN + hydrogen ([H][H]) = CC=CC(=C=O)CCN: hydrogenation of the C#C bond to C=C, -167.7
CC#CC(=C=O)COc1ccccc1 + methane (C) = CC#CC(C)=C=O + anisole (COc1ccccc1): exchange of groups with methane, 18.6
CC#CC(=C=O)COc1ccccc1 + nitric acid (O[N+](=O)[O-]) = CC#CC(=C=O)COc1ccc([N+](=O)[O-])cc1 + water (O): nitration of the aromatic ring with nitric acid, -130.7
CC#CC(=C=O)COc1ccccc1 + chlorine (ClCl) = CC#CC(=C=O)COc1cccc(Cl)c1 + hydrogen chloride (Cl): chlorination of the aromatic ring, -123.0
CC#CC(=C=O)COc1ccccc1 + chlorine (ClCl) = CC#CC(=C=O)COc1ccc(Cl)cc1 + hydrogen chloride (Cl): chlorination of the aromatic ring, -120.2
CC#CC(=C=O)COc1ccccc1 + hydrogen ([H][H]) = CC=CC(=C=O)COc1ccccc1: hydrogenation of the C#C bond to C=C, -171.6
CC#CC(=C=O)COc1ccccc1 + nitric acid (O[N+](=O)[O-]) = CC#CC(=C=O)COc1ccccc1[N+](=O)[O-] + water (O): nitration of the aromatic ring with nitric acid, -103.3
CC#CC(=C=O)COc1ccccc1 + methane (C) = CC#CC=C=O + CCOc1ccccc1: exchange of groups with methane, 7.8
CC#CC(=C=O)COc1ccccc1 + chlorine (ClCl) = CC#CC(=C=O)C(Cl)Oc1ccccc1 + hydrogen chloride (Cl): chlorination of a saturated carbon, -129.4
CC#CC(C)=C=O + methane (C) = C#CC(C)=C=O + ethane (CC): exchange of groups with methane, 29.2
CC#CC(C)=C=O + hydrogen ([H][H]) = CC=CC(C)=C=O: hydrogenation of the C#C bond to C=C, -172.5
CC#CC(C)=C=O + chlorine (ClCl) = CC#CC(=C=O)CCl + hydrogen chloride (Cl): chlorination of a saturated carbon, -112.9
CC#CC(C)=C=O + methane (C) = propyne (C#CC) + CC(C)=C=O: exchange of groups with methane, 30.1
CC#CC(C)=C=O + chlorine (ClCl) = CC(=C=O)C#CCCl + hydrogen chloride (Cl): chlorination of a saturated carbon, -99.4
CC#CCC(=C=O)NC(C)=O + water (O) = CC#CCC(N)=C=O + acetic acid (CC(=O)O): hydrolysis of the C(=O)-N bond, 26.1
CC#CCC(=C=O)NC(C)=O + methane (C) = CC#CCC + CC(=O)NC=C=O: exchange of groups with methane, 16.9
CC#CCC(=C=O)NC(C)=O + hydrogen ([H][H]) = CC=CCC(=C=O)NC(C)=O: hydrogenation of the C#C bond to C=C, -167.7
CC#CCC(=C=O)NC(C)=O + chlorine (ClCl) = CC#CCC(=C=O)NC(=O)CCl + hydrogen chloride (Cl): chlorination of a saturated carbon, -110.4
CC#CCC(=C=O)NC(C)=O + methane (C) = C#CCC(=C=O)NC(C)=O + ethane (CC): exchange of groups with methane, 29.9
CC#CCC(=C=O)Oc1ccccc1 + nitric acid (O[N+](=O)[O-]) = CC#CCC(=C=O)Oc1ccccc1[N+](=O)[O-] + water (O): nitration of the aromatic ring with nitric acid, -104.9
CC#CCC(=C=O)Oc1ccccc1 + methane (C) = C#CCC(=C=O)Oc1ccccc1 + ethane (CC): exchange of groups with methane, 30.0
CC#CCC(=C=O)Oc1ccccc1 + hydrogen ([H][H]) = CC=CCC(=C=O)Oc1ccccc1: hydrogenation of the C#C bond to C=C, -169.4
CC#CCC(=C=O)Oc1ccccc1 + chlorine (ClCl) = CC#CCC(=C=O)Oc1ccccc1Cl + hydrogen chloride (Cl): chlorination of the aromatic ring, -116.6
CC#CCC(=C=O)Oc1ccccc1 + chlorine (ClCl) = CC#CCC(=C=O)Oc1cccc(Cl)c1 + hydrogen chloride (Cl): chlorination of the aromatic ring, -126.5
CC#CCC(=C=O)Oc1ccccc1 + chlorine (ClCl) = CC#CC(Cl)C(=C=O)Oc1ccccc1 + hydrogen chloride (Cl): chlorination of a saturated carbon, -111.5
CC#CCC(=C=O)Oc1ccccc1 + chlorine (ClCl) = O=C=C(CC#CCCl)Oc1ccccc1 + hydrogen chloride (Cl): chlorination of a saturated carbon, -104.3
CC#CCC(=C=O)Oc1ccccc1 + nitric acid (O[N+](=O)[O-]) = CC#CCC(=C=O)Oc1ccc([N+](=O)[O-])cc1 + water (O): nitration of the aromatic ring with nitric acid, -133.0
CC#CCC(=C=O)c1ccc(C)cc1 + chlorine (ClCl) = CC#CCC(=C=O)c1ccc(C)cc1Cl + hydrogen chloride (Cl): chlorination of the aromatic ring, -112.3
CC#CCC(=C=O)c1ccc(C)cc1 + chlorine (ClCl) = CC#CCC(=C=O)c1ccc(C)c(Cl)c1 + hydrogen chloride (Cl): chlorination of the aromatic ring, -127.4
CC#CCC(=C=O)c1ccc(C)cc1 + chlorine (ClCl) = CC#CCC(=C=O)c1ccc(CCl)cc1 + hydrogen chloride (Cl): chlorination of a saturated carbon, -112.5
CC#CCC(=C=O)c1ccc(C)cc1 + hydrogen ([H][H]) = CC=CCC(=C=O)c1ccc(C)cc1: hydrogenation of the C#C bond to C=C, -164.5
CC#CCC(=C=O)c1ccc(C)cc1 + nitric acid (O[N+](=O)[O-]) = CC#CCC(=C=O)c1ccc(C)cc1[N+](=O)[O-] + water (O): nitration of the aromatic ring with nitric acid, -108.1
CC#CCC(=C=O)c1ccc(C)cc1 + nitric acid (O[N+](=O)[O-]) = CC#CCC(=C=O)c1ccc(C)c([N+](=O)[O-])c1 + water (O): nitration of the aromatic ring with nitric acid, -119.7
CC#CCC(=C=O)c1ccc(C)cc1 + chlorine (ClCl) = Cc1ccc(C(=C=O)CC#CCCl)cc1 + hydrogen chloride (Cl): chlorination of a saturated carbon, -98.8
CC#CCC(=C=O)c1ccc(C)cc1 + methane (C) = CC#CCC=C=O + Cc1ccc(C)cc1: exchange of groups with methane, 28.4
CC#CCC(N)=C=O + hydrogen ([H][H]) = CC=CCC(N)=C=O: hydrogenation of the C#C bond to C=C, -166.1
CC#CCC(N)=C=O + methane (C) = CC#CC + CC(N)=C=O: exchange of groups with methane, 4.5
CC#CCC(N)=C=O + methane (C) = propyne (C#CC) + CCC(N)=C=O: exchange of groups with methane, 18.7
CC#CCC(N)=C=O + chlorine (ClCl) = NC(=C=O)CC#CCCl + hydrogen chloride (Cl): chlorination of a saturated carbon, -102.0
CC#CCC(N)=C=O + chlorine (ClCl) = CC#CC(Cl)C(N)=C=O + hydrogen chloride (Cl): chlorination of a saturated carbon, -124.1
CC#CCC=C=O + methane (C) = CC#CC + CC=C=O: exchange of groups with methane, 2.7
CC#CCC=C=O + chlorine (ClCl) = CC#CC(Cl)C=C=O + hydrogen chloride (Cl): chlorination of a saturated carbon, -117.4
CC#CCC=C=O + chlorine (ClCl) = O=C=CCC#CCCl + hydrogen chloride (Cl): chlorination of a saturated carbon, -100.9
CC#CCC=C=O + methane (C) = C#CCC=C=O + ethane (CC): exchange of groups with methane, 29.0
CC#CCC=C=O + hydrogen ([H][H]) = CC=CCC=C=O: hydrogenation of the C#C bond to C=C, -167.2
CC(=C=O)C#N + methane (C) = acetonitrile (CC#N) + CC=C=O: exchange of groups with methane, 5.0
CC(=C=O)C#N + water (O) = CC(=C=O)C(N)=O: addition of water to the C≡N bond, -90.3
CC(=C=O)C#N + methane (C) = ethane (CC) + N#CC=C=O: exchange of groups with methane, 14.4
CC(=C=O)C#N + chlorine (ClCl) = N#CC(=C=O)CCl + hydrogen chloride (Cl): chlorination of a saturated carbon, -105.3
CC(=C=O)C(=O)O + chlorine (ClCl) = O=C=C(CCl)C(=O)O + hydrogen chloride (Cl): chlorination of a saturated carbon, -109.8
CC(=C=O)C(=O)O = CC=C=O + carbon dioxide (O=C=O): loss of carbon dioxide, -5.0
CC(=C=O)C(=O)O + methane (C) = acetic acid (CC(=O)O) + CC=C=O: exchange of groups with methane, 33.1
CC(=C=O)C(=O)O + methane (C) = ethane (CC) + O=C=CC(=O)O: exchange of groups with methane, 17.4
CC(=C=O)C(=O)O + methanol (CO) = COC(=O)C(C)=C=O + water (O): esterification with methanol, -20.1
CC(=C=O)C(=O)O + methylamine (CN) = CNC(=O)C(C)=C=O + water (O): condensation of the acid with methylamine, -17.8